Calculated proton affinities (gas phase, 298.15 K, ±2 kJ/mol):

Cc1c(O)cccc1CN

ion formed	atom	proton affinity (kJ/mol)
Cc1c(O)cccc1C[NH3+]	N	932.5
Cc1c([OH2+])cccc1CN	O	766.2

Cc1c(O)cccc1N(C)C

ion formed	atom	proton affinity (kJ/mol)
Cc1c(O)cccc1[NH+](C)C	N	956.4
Cc1c([OH2+])cccc1N(C)C	O	770.8

Cc1c(S)cccc1[N+](=O)[O-]

ion formed	atom	proton affinity (kJ/mol)
Cc1c([SH2+])cccc1[N+](=O)[O-]	S	757.0

Cc1cccc(C=O)c1C

ion formed	atom	proton affinity (kJ/mol)
Cc1cccc(C=[OH+])c1C	O	854.8

Cc1cccc(C=O)c1Cc1ccccc1

ion formed	atom	proton affinity (kJ/mol)
Cc1cccc(C=[OH+])c1Cc1ccccc1	O	880.8

Cc1cccc(C=O)c1F

ion formed	atom	proton affinity (kJ/mol)
Cc1cccc(C=[OH+])c1F	O	843.3

Cc1cccc(N(C)C)c1CN

ion formed	atom	proton affinity (kJ/mol)
Cc1cccc([NH+](C)C)c1CN	N	1011.9